# Torsional profiles (calculated, isolated molecules, the rest relaxed at each angle, atoms numbered as in the SMILES, hydrogens last, ±0.1 kcal/mol)

## CC#C[C@@H](F)Cc1ccc(C#N)cc1

C3-C4-C6-C7 angle (degrees)  torsional energy (kcal/mol)
-165                         1.2
-150                         3.0
-135                         4.8
-120                         5.6
-105                         4.7
-90                          2.7
-75                          0.9
-60                          0.0
-45                          0.3
-30                          1.5
-15                          3.2
0                            4.1
15                           3.7
30                           2.3
45                           0.8
60                           0.0
75                           0.3
90                           1.5
105                          3.0
120                          3.8
135                          3.2
150                          1.8
165                          0.6
180                          0.3

## C[C@@H](CC#N)N=O

C1-C2-N6-O7 angle (degrees)  torsional energy (kcal/mol)
-165                         1.4
-150                         0.8
-135                         0.2
-120                         0.0
-105                         0.2
-90                          0.8
-75                          1.3
-60                          1.7
-45                          1.8
-30                          1.6
-15                          1.1
0                            0.8
15                           0.8
30                           1.2
45                           1.4
60                           1.3
75                           0.9
90                           0.7
105                          0.6
120                          0.7
135                          0.9
150                          1.2
165                          1.5
180                          1.7

## CC(C)(C)[C@@H]1C=CC2=CC=C[C@@H]21

C1-C2-C5-C6 angle (degrees)  torsional energy (kcal/mol)
-165                         0.5
-150                         3.3
-135                         6.7
-120                         8.4
-105                         7.2
-90                          4.2
-75                          1.5
-60                          0.0
-45                          0.7
-30                          3.6
-15                          6.9
0                            8.4
15                           7.0
30                           4.1
45                           1.5
60                           0.0
75                           0.7
90                           3.5
105                          6.7
120                          8.4
135                          7.4
150                          4.6
165                          1.8
180                          0.1

## C=C(C)/C=C/C=O

C1-C2-C4-C5 angle (degrees)  torsional energy (kcal/mol)
-165                         0.5
-150                         1.8
-135                         3.8
-120                         5.7
-105                         6.7
-90                          6.3
-75                          5.3
-60                          4.2
-45                          3.5
-30                          3.3
-15                          3.5
0                            3.7
15                           3.5
30                           3.3
45                           3.5
60                           4.2
75                           5.3
90                           6.3
105                          6.7
120                          5.7
135                          3.8
150                          1.8
165                          0.5
180                          0.0